**Reaction thermochemistry, calculated (isolated molecules, 298.15 K, ±0.03 eV)**

| reaction | type | heat of reaction (eV) | Gibbs energy of reaction (eV) |
| --- | --- | --- | --- |
| CC(=O)c1cccc(C=CCBr)c1 + nitric acid (O[N+](=O)[O-]) = CC(=O)c1cccc(C=CCBr)c1[N+](=O)[O-] + water (O) | nitration of the aromatic ring with nitric acid | -0.935 | -0.857 |
| CC(=O)c1cccc(C=CCBr)c1 + hydrogen bromide (Br) = CC(=O)c1cccc(CC(Br)CBr)c1 | addition of hydrogen bromide to the C=C bond | -0.692 | -0.174 |
| CC(=O)c1cccc(C=CCBr)c1 + 1,3-butadiene (C=CC=C) = CC(=O)c1cccc(C2CC=CCC2CBr)c1 | Diels-Alder reaction with 1,3-butadiene | -1.693 | -1.013 |
| CC(=O)c1cccc(C=CCBr)c1 + hydrogen chloride (Cl) = CC(=O)c1cccc(C=CCCl)c1 + hydrogen bromide (Br) | exchange of bromine for chlorine | 0.120 | 0.111 |
| CC(=O)c1cccc(C=CCBr)c1 + hydrogen ([H][H]) = CC(=O)c1cccc(CCCBr)c1 | hydrogenation of the C=C bond | -1.214 | -0.802 |
| CC(=O)c1cccc(C=CCBr)c1 + hydrogen cyanide (C#N) = CC(O)(C#N)c1cccc(C=CCBr)c1 | addition of hydrogen cyanide to the carbonyl group | -0.342 | 0.161 |
| CC(=O)c1cccc(C=CCBr)c1 + hydrogen ([H][H]) = CC(O)c1cccc(C=CCBr)c1 | hydrogenation of the C=O bond | -0.536 | -0.159 |
| CC(=O)c1cccc(C=CCBr)c1 + hydrogen bromide (Br) = CC(=O)c1cccc(C(Br)CCBr)c1 | addition of hydrogen bromide to the C=C bond | -0.659 | -0.151 |
| C#Cc1cccc(C(=C)C)c1 + bromine (BrBr) = C#Cc1cccc(C(C)(Br)CBr)c1 | addition of bromine to the C=C bond | -1.127 | -0.601 |
| C#Cc1cccc(C(=C)C)c1 + water (O) = C#Cc1cccc(C(C)(C)O)c1 | addition of water to the C=C bond | -0.465 | 0.038 |
| C#Cc1cccc(C(=C)C)c1 + hydrogen bromide (Br) = C#Cc1cccc(C(C)(C)Br)c1 | addition of hydrogen bromide to the C=C bond | -0.686 | -0.191 |
| C#Cc1cccc(C(=C)C)c1 + hydrogen bromide (Br) = C#Cc1cccc(C(C)CBr)c1 | addition of hydrogen bromide to the C=C bond | -0.604 | -0.147 |
| C#Cc1cccc(C(=C)C)c1 + methane (C) = acetylene (C#C) + C=C(C)c1cccc(C)c1 | exchange of groups with methane | 0.353 | 0.321 |
| C#Cc1cccc(C(=C)C)c1 + water (O) = C#Cc1cccc(C(C)CO)c1 | addition of water to the C=C bond | -0.277 | 0.205 |
| C#Cc1cccc(C(=C)C)c1 + hydrogen chloride (Cl) = C#Cc1cccc(C(C)CCl)c1 | addition of hydrogen chloride to the C=C bond | -0.510 | -0.055 |
| C#Cc1cccc(C(=C)C)c1 + 1,3-butadiene (C=CC=C) = C#Cc1cccc(C2(C)CC=CCC2)c1 | Diels-Alder reaction with 1,3-butadiene | -1.592 | -0.916 |
| CC(=O)NCC(C)(C)c1cnccc1[Si](C)(C)C + nitric acid (O[N+](=O)[O-]) = CC(=O)NCC(C)(C)c1cncc([N+](=O)[O-])c1[Si](C)(C)C + water (O) | nitration of the aromatic ring with nitric acid | -0.992 | -0.909 |
| CC(=O)NCC(C)(C)c1cnccc1[Si](C)(C)C + water (O) = acetic acid (CC(=O)O) + CC(C)(CN)c1cnccc1[Si](C)(C)C | hydrolysis of the C(=O)-N bond | 0.338 | 0.268 |
| CC(=O)NCC(C)(C)c1cnccc1[Si](C)(C)C + chlorine (ClCl) = CC(=O)NCC(C)(CCl)c1cnccc1[Si](C)(C)C + hydrogen chloride (Cl) | chlorination of a saturated carbon | -1.178 | -1.153 |
| CC(=O)NCC(C)(C)c1cnccc1[Si](C)(C)C + chlorine (ClCl) = CC(C)(CNC(=O)CCl)c1cnccc1[Si](C)(C)C + hydrogen chloride (Cl) | chlorination of a saturated carbon | -1.087 | -1.047 |
| CC(=O)NCC(C)(C)c1cnccc1[Si](C)(C)C + chlorine (ClCl) = CC(=O)NCC(C)(C)c1cnc(Cl)cc1[Si](C)(C)C + hydrogen chloride (Cl) | chlorination of the aromatic ring | -1.293 | -1.280 |
| CC(=O)NCC(C)(C)c1cnccc1[Si](C)(C)C + methane (C) = CC(C)c1cnccc1[Si](C)(C)C + CCNC(C)=O | exchange of groups with methane | -0.021 | -0.250 |
| CC(=O)NCC(C)(C)c1cnccc1[Si](C)(C)C + nitric acid (O[N+](=O)[O-]) = CC(=O)NCC(C)(C)c1cnc([N+](=O)[O-])cc1[Si](C)(C)C + water (O) | nitration of the aromatic ring with nitric acid | -1.316 | -1.250 |